Calculated conformers of CO/N=C/c1cc(F)[nH]c1Cl (isolated molecules, atoms numbered as in the SMILES, hydrogens last, ±0.004 eV):

{"conformer": "1", "shape": "C1-O2-N3-C4 180°; N3-C4-C5-C6 0°", "delta_e_ev": 0.000}
{"conformer": "2", "shape": "C1-O2-N3-C4 180°; N3-C4-C5-C6 -180°", "delta_e_ev": 0.098}